Computed conformers of CC(C)n1cc(Cc2nnno2)cn1 (gas phase, atoms numbered as in the SMILES, hydrogens last, ±0.1 kcal/mol):

conformer: shape, relative energy (kcal/mol)
1: C1-C2-N4-C5 119°; C5-C6-C7-C8 -84°; C6-C7-C8-N9 102°, 0.00
2: C1-C2-N4-C5 118°; C5-C6-C7-C8 -99°; C6-C7-C8-N9 -109°, 0.09
3: C1-C2-N4-C5 -112°; C5-C6-C7-C8 105°; C6-C7-C8-N9 106°, 0.14
4: C1-C2-N4-C5 67°; C5-C6-C7-C8 -76°; C6-C7-C8-N9 104°, 0.63
5: C1-C2-N4-C5 62°; C5-C6-C7-C8 -96°; C6-C7-C8-N9 -111°, 0.78